Enthalpies of homolysis, calculated (isolated molecules, 298.15 K, machine-learned potential, ±0.5 kcal/mol):

C=C(C)COCB(O)O

| bond | radicals formed | enthalpy of homolysis (kcal/mol) |
| --- | --- | --- |
| C-C | C=[C]COCB(O)O + [CH3] | 101.3 |
| C-C | C=[C]C + [CH2]OCB(O)O | 95.6 |
| C-O | [CH2]C(=C)C + [O]CB(O)O | 70.6 |
| C-O | C=C(C)C[O] + [CH2]B(O)O | 81.6 |
| C-B | [CH2]OCC(=C)C + O[B]O | 100.5 |
| B-O | C=C(C)COC[B]O + [OH] | 152.8 |
| C-H | [CH]=C(C)COCB(O)O + [H] | 112.0 |
| C-H | [CH2]C(=C)COCB(O)O + [H] | 89.2 |
| C-H | C=C(C)[CH]OCB(O)O + [H] | 82.9 |
| C-H | C=C(C)CO[CH]B(O)O + [H] | 88.0 |
| O-H | C=C(C)COCB([O])O + [H] | 118.8 |

CC1(N)COSC1

| bond | radicals formed | enthalpy of homolysis (kcal/mol) |
| --- | --- | --- |
| C-C | [CH3] + N[C]1COSC1 | 84.5 |
| C-N | C[C]1COSC1 + [NH2] | 86.2 |
| C-H | [CH2]C1(N)COSC1 + [H] | 101.9 |
| N-H | CC1([NH])COSC1 + [H] | 101.0 |
| C-H | CC1(N)[CH]OSC1 + [H] | 95.0 |
| C-H | CC1(N)[CH]SOC1 + [H] | 90.4 |

C#Cc1ncc(C)cn1

| bond | radicals formed | enthalpy of homolysis (kcal/mol) |
| --- | --- | --- |
| C-C | [C]#C + Cc1cn[c]nc1 | 133.3 |
| C-C | C#Cc1nc[c]cn1 + [CH3] | 105.9 |
| C-H | [C]#Cc1ncc(C)cn1 + [H] | 133.8 |
| C-H | C#Cc1n[c]c(C)cn1 + [H] | 106.1 |
| C-H | C#Cc1ncc([CH2])cn1 + [H] | 89.4 |

CC(C)(Cl)CC1CC1

| bond | radicals formed | enthalpy of homolysis (kcal/mol) |
| --- | --- | --- |
| C-C | [CH3] + C[C](Cl)CC1CC1 | 87.7 |
| C-Cl | C[C](C)CC1CC1 + [Cl] | 85.7 |
| C-C | C[C](C)Cl + [CH2]C1CC1 | 84.3 |
| C-C | [CH2]C(C)(C)Cl + [CH]1CC1 | 98.2 |
| C-H | [CH2]C(C)(Cl)CC1CC1 + [H] | 101.6 |
| C-H | CC(C)(Cl)[CH]C1CC1 + [H] | 96.5 |
| C-H | CC(C)(Cl)C[C]1CC1 + [H] | 106.1 |
| C-H | CC(C)(Cl)CC1[CH]C1 + [H] | 108.8 |